Computed geometry (gas phase, Å, at the energy minimum):

24
C9H11BrO3
C -1.53 2.92 -0.13
O -0.56 -2.20 -2.34
H -2.57 3.20 -0.13
H -0.50 3.91 -1.76
H 1.90 0.88 1.44
H 0.67 1.22 2.65
C -0.48 3.25 -0.92
H 0.17 -3.18 0.68
C 0.39 -1.11 0.09
Br 2.29 -1.29 -0.39
C 0.83 0.88 1.63
H -0.50 -2.67 -3.19
H -1.33 -2.35 0.23
H 1.66 2.54 -0.75
O 0.09 -4.22 -1.63
H 0.00 -0.43 -0.65
C 0.65 2.54 -0.39
H 0.75 -1.20 2.21
H -0.80 -0.51 1.73
O -1.14 2.06 0.85
C 0.27 -0.53 1.49
C -0.27 -2.47 -0.02
C -0.20 -3.08 -1.39
C 0.19 1.84 0.68
SMILES: O=C(O)C[C@H](Br)CCc1ccco1

26
C10H9N5OS
C 1.69 0.08 1.53
N -3.76 -0.80 -4.35
C 2.96 0.86 3.80
C 1.07 1.04 2.34
H -0.42 1.19 1.21
C 1.07 -0.40 0.30
C -0.60 -0.52 -1.32
H 4.45 -0.55 3.13
N -2.72 0.07 -4.44
N -0.07 0.03 -0.10
S -0.60 0.82 -2.62
H 0.05 -1.31 -1.71
C -2.63 -0.88 -2.52
H 3.50 1.13 4.69
C -2.04 -1.04 -1.16
C 3.49 -0.09 2.93
C -2.00 0.05 -3.30
C 1.73 1.43 3.51
O -0.11 1.59 2.05
H -2.56 -0.43 -0.42
H 1.28 2.17 4.15
H 1.64 -1.14 -0.26
H -2.02 -2.07 -0.81
N 2.88 -0.48 1.82
N -3.69 -1.38 -3.18
H -2.60 0.61 -5.28
SMILES: Oc1cccnc1/C=N/[C@H]1Cc2nn[nH]c2S1

31
C10H14N4O3
H -2.72 -1.81 2.46
C -1.73 -1.82 -0.86
N -0.36 -1.35 -0.70
C -1.98 -1.94 1.68
H 0.10 -3.09 0.24
H -1.73 -3.00 1.66
O -0.75 0.53 -1.93
C -0.75 -1.16 2.14
C 3.07 3.28 -0.08
H -2.75 -0.41 0.39
N 2.49 2.09 0.12
H 1.39 0.06 0.32
C 2.01 3.68 -2.02
C 1.63 1.69 -0.82
O -1.00 0.20 1.93
O 0.49 -1.54 1.55
H -0.58 -1.35 3.20
H -0.30 0.70 2.34
N 1.10 0.44 -0.57
H 0.63 2.15 -2.68
C -0.06 -0.07 -1.13
N 2.88 4.11 -1.10
C 0.46 -2.06 0.23
H -2.14 -1.36 -1.76
H 3.77 3.59 0.68
H 1.50 -2.05 -0.09
H 1.84 4.34 -2.86
C 1.34 2.47 -1.94
H -3.56 -1.96 0.23
H -1.69 -2.90 -1.02
C -2.59 -1.48 0.35
SMILES: O=C(Nc1ccncn1)N1CCC[C@H](O)OC1

39
C16H15N5O2S
H 1.43 1.63 0.22
C 2.89 -1.32 0.28
H 3.78 -1.35 -2.98
C -2.29 2.02 4.79
N -1.03 -1.20 -2.32
H -2.01 0.31 -3.37
O 0.87 0.59 -3.74
S 0.57 -0.89 1.62
C 1.01 -0.65 -1.12
H 4.72 -1.81 -0.71
N 1.42 -0.49 -3.57
H -2.42 -0.10 5.26
H -3.01 -0.44 -2.09
H -2.67 -1.32 -3.60
H -0.36 -2.91 -1.32
H -0.49 0.73 -1.74
C -1.29 -2.49 -1.72
H -1.66 -3.17 -2.48
C -1.98 0.65 4.60
N 0.45 3.16 1.20
C 3.70 -1.49 -0.83
H -2.96 2.32 5.58
C 0.75 1.84 1.02
O 1.68 -1.30 -4.44
C -0.37 3.50 2.17
C -2.25 -0.63 -2.87
N -1.18 0.22 3.66
C 0.23 0.83 1.80
N -1.79 2.96 4.03
C 3.19 -1.23 -2.09
C 1.87 -0.80 -2.21
C -0.44 -0.29 -1.34
C -0.95 2.55 3.04
H -0.60 4.54 2.30
H -2.02 -2.43 -0.90
H 3.27 -1.50 1.28
H -0.97 -0.31 -0.39
C -0.65 1.19 2.85
C 1.55 -0.92 0.14
SMILES: CN(C)Cc1c(Sc2cncc3nccnc23)cccc1[N+](=O)[O-]

24
C9H10N2O2S
H 2.63 -1.90 1.90
C -0.20 -1.12 1.03
H -1.88 1.22 -0.78
H -3.23 -1.44 -1.55
N -3.21 -1.97 -0.69
C -1.03 0.71 -0.37
S -2.88 -1.04 0.62
C 0.25 1.20 -0.59
H 4.37 -0.15 0.83
C 1.10 -0.65 0.82
H 1.00 3.20 -0.82
H 3.07 1.52 -0.51
C 1.29 0.50 0.01
C 3.30 -0.19 0.74
H -0.40 -1.98 1.65
C 2.40 -1.06 1.27
H 1.16 2.20 -2.26
O -3.76 0.08 0.52
H -0.42 2.84 -1.80
C 0.51 2.43 -1.41
H -2.61 -2.79 -0.74
N 2.64 0.75 -0.02
C -1.23 -0.44 0.42
O -2.89 -1.92 1.74
SMILES: Cc1cc(S(N)(=O)=O)cc2cc[nH]c12

32
C13H16O3
H -4.47 -3.68 -0.05
H 2.75 1.74 -1.34
H 2.18 0.15 -0.83
H -4.66 -1.23 0.24
C 1.18 1.77 0.18
C -3.63 -3.04 -0.28
H -2.34 -4.66 -0.85
C -0.47 0.74 -1.37
O -0.34 -0.67 -1.18
H 1.25 2.86 0.16
C -0.30 1.44 -0.01
C 3.54 1.35 2.92
H 1.05 1.69 2.32
C 1.68 1.29 1.52
C -1.35 -2.77 -1.01
C -3.73 -1.66 -0.12
H 0.62 2.19 -2.50
H 2.95 1.76 3.75
O -1.18 1.70 0.76
C 1.87 1.18 -1.05
H 1.64 0.19 1.57
C 0.78 1.17 -2.12
H 4.55 1.74 2.98
C -2.66 -0.83 -0.40
H 0.99 0.52 -2.96
H -1.41 0.98 -1.86
C -2.43 -3.59 -0.72
H 3.56 0.26 3.02
C -1.47 -1.39 -0.86
O 3.01 1.74 1.68
H -2.74 0.24 -0.23
H -0.42 -3.17 -1.37
SMILES: COC[C@H]1CC[C@@H](Oc2ccccc2)C1=O